## Calculated conformers (gas phase, atoms numbered as in the SMILES, hydrogens last, ±0.4 kJ/mol)

### C=C[C@H](O)OC(=O)CB(O)O

conformer: shape | energy above the lowest (kJ/mol)
1: C1-C2-C3-O4 -127°; C2-C3-O4-H16 173°; C2-C3-O5-C6 -175°; C3-O5-C6-O7 -2°; O5-C6-C8-B9 -144°; hydrogen bond O4-H···O7 2.15 Å; hydrogen bond O10-H···O7 1.94 Å | 0.00
2: C1-C2-C3-O4 -127°; C2-C3-O4-H16 172°; C2-C3-O5-C6 -174°; C3-O5-C6-O7 -1°; O5-C6-C8-B9 -134°; hydrogen bond O4-H···O7 2.17 Å; hydrogen bond O10-H···O7 1.98 Å | 11.84
3: C1-C2-C3-O4 134°; C2-C3-O4-H16 170°; C2-C3-O5-C6 -173°; C3-O5-C6-O7 -5°; O5-C6-C8-B9 -84°; hydrogen bond O4-H···O7 2.15 Å | 18.62
4: C1-C2-C3-O4 -8°; C2-C3-O4-H16 172°; C2-C3-O5-C6 -172°; C3-O5-C6-O7 -4°; O5-C6-C8-B9 -86°; hydrogen bond O4-H···O7 2.13 Å | 25.12

### C=C[C@H](O)OC(=O)CC(F)F

1: C1-C2-C3-O4 -10°; C2-C3-O4-H16 170°; C2-C3-O5-C6 -174°; C3-O5-C6-O7 -1°; O5-C6-C8-C9 -152°; hydrogen bond O4-H···O7 2.17 Å | 0.00
2: C1-C2-C3-O4 -126°; C2-C3-O4-H16 171°; C2-C3-O5-C6 -176°; C3-O5-C6-O7 0°; O5-C6-C8-C9 -154°; hydrogen bond O4-H···O7 2.17 Å | 1.23
3: C1-C2-C3-O4 -9°; C2-C3-O4-H16 169°; C2-C3-O5-C6 -173°; C3-O5-C6-O7 -2°; O5-C6-C8-C9 -43°; hydrogen bond O4-H···O7 2.18 Å | 1.33
4: C1-C2-C3-O4 -129°; C2-C3-O4-H16 172°; C2-C3-O5-C6 -175°; C3-O5-C6-O7 -3°; O5-C6-C8-C9 -48°; hydrogen bond O4-H···O7 2.16 Å | 2.41
5: C1-C2-C3-O4 128°; C2-C3-O4-H16 168°; C2-C3-O5-C6 -175°; C3-O5-C6-O7 -1°; O5-C6-C8-C9 -154°; hydrogen bond O4-H···O7 2.19 Å | 2.75

19
C=C[C@H](O)OC(=O)CC(F)F conformer 1, 0.00 kJ/mol
C -3.37 1.13 -1.17
C -2.31 0.33 -1.24
C -1.50 -0.05 -0.04
O -1.85 0.70 1.06
O -0.11 0.19 -0.42
C 0.77 -0.21 0.48
O 0.48 -0.72 1.54
C 2.19 0.08 0.06
C 3.15 -0.91 0.66
F 4.42 -0.52 0.38
F 2.97 -2.13 0.08
H -3.94 1.37 -2.06
H -3.68 1.57 -0.24
H -1.99 -0.12 -2.17
H -1.57 -1.12 0.17
H -1.42 0.30 1.81
H 2.44 1.08 0.40
H 2.27 0.06 -1.03
H 3.05 -1.03 1.73

19
C=C[C@H](O)OC(=O)CC(F)F conformer 2, 1.23 kJ/mol
C 2.63 0.20 -2.47
C 1.62 -0.58 -2.07
C 1.24 -0.71 -0.64
O 1.23 -2.05 -0.29
O -0.10 -0.15 -0.52
C -0.57 -0.11 0.72
O 0.04 -0.51 1.69
C -1.97 0.44 0.78
C -2.27 1.05 2.12
F -3.59 1.36 2.19
F -1.58 2.21 2.26
H 3.21 0.77 -1.76
H 2.90 0.28 -3.51
H 1.04 -1.16 -2.77
H 1.88 -0.12 0.01
H 1.12 -2.08 0.67
H -2.66 -0.39 0.61
H -2.13 1.17 -0.00
H -2.02 0.40 2.96

19
C=C[C@H](O)OC(=O)CC(F)F conformer 3, 1.33 kJ/mol
C 2.75 0.29 -2.07
C 2.01 -0.27 -1.11
C 0.54 -0.46 -1.23
O 0.03 0.18 -2.33
O -0.03 0.08 0.01
C -1.34 -0.14 0.15
O -2.02 -0.70 -0.67
C -1.86 0.44 1.44
C -0.95 0.18 2.61
F -1.51 0.70 3.73
F -0.83 -1.16 2.81
H 3.82 0.40 -1.95
H 2.29 0.65 -2.98
H 2.45 -0.64 -0.20
H 0.27 -1.52 -1.23
H -0.88 -0.12 -2.43
H -1.96 1.51 1.31
H -2.84 0.01 1.64
H 0.05 0.59 2.50

19
C=C[C@H](O)OC(=O)CC(F)F conformer 4, 2.41 kJ/mol
C -2.56 0.44 1.93
C -2.24 -0.18 0.80
C -1.40 0.47 -0.24
O -2.03 0.36 -1.47
O -0.13 -0.25 -0.26
C 0.79 0.27 -1.08
O 0.59 1.21 -1.80
C 2.08 -0.50 -1.01
C 2.52 -0.75 0.41
F 2.72 0.44 1.04
F 3.72 -1.39 0.40
H -2.23 1.45 2.14
H -3.17 -0.04 2.68
H -2.57 -1.18 0.58
H -1.16 1.50 0.00
H -1.53 0.90 -2.09
H 2.85 0.06 -1.54
H 1.94 -1.46 -1.50
H 1.82 -1.33 1.00